Enthalpies of isomers (computed, isolated molecules, 298.15 K)

C13H13NO3 (±1.1 kJ/mol)

{"isomer": "N#Cc1ccc(/C(O)=C/C(=O)CCCO)cc1", "enthalpy_above_the_lowest_of_these_kj_per_mol": 0.0}
{"isomer": "N#Cc1ccc(/C(O)=C\\C(=O)CCCO)cc1", "enthalpy_above_the_lowest_of_these_kj_per_mol": 49.8}

C13H17N5S (±3 kJ/mol)

{"isomer": "c1nnc2c(n1)C[C@@H](CCCc1cscn1)CCN2", "enthalpy_above_the_lowest_of_these_kj_per_mol": 0.0}
{"isomer": "NCSc1ncc(CNc2ccccc2)cc1NN", "enthalpy_above_the_lowest_of_these_kj_per_mol": 16.5}